# Reaction thermochemistry (computed, isolated molecules, 298.15 K, ±2 to 5 kJ/mol)

{"reaction": "C=CC(OC(=O)CCO)c1ccccc1 + hydrogen bromide, Br -> O=C(CCO)OC(CCBr)c1ccccc1", "type": "addition of hydrogen bromide to the C=C bond", "delta_h_kj_per_mol": -78.8}
{"reaction": "C=CC(OC(=O)CCO)c1ccccc1 + methane, C -> ethylene, C=C + CC(OC(=O)CCO)c1ccccc1", "type": "exchange of groups with methane", "delta_h_kj_per_mol": 14.3}
{"reaction": "C=CC(OC(=O)CCO)c1ccccc1 + chlorine, ClCl -> C=CC(OC(=O)C(Cl)CO)c1ccccc1 + hydrogen chloride, Cl", "type": "chlorination of a saturated carbon", "delta_h_kj_per_mol": -103.2}
{"reaction": "C=CC(OC(=O)CCO)c1ccccc1 + water, O -> CC(O)C(OC(=O)CCO)c1ccccc1", "type": "addition of water to the C=C bond", "delta_h_kj_per_mol": -54.9}
{"reaction": "C=CC(OC(=O)CCO)c1ccccc1 + hydrogen chloride, Cl -> O=C(CCO)OC(CCCl)c1ccccc1", "type": "addition of hydrogen chloride to the C=C bond", "delta_h_kj_per_mol": -69.5}
{"reaction": "C=CC(OC(=O)CCO)c1ccccc1 + nitric acid, O[N+](=O)[O-] -> C=CC(OC(=O)CCO)c1ccc([N+](=O)[O-])cc1 + water, O", "type": "nitration of the aromatic ring with nitric acid", "delta_h_kj_per_mol": -126.2}
{"reaction": "C=CC(OC(=O)CCO)c1ccccc1 + water, O -> C=CC(O)c1ccccc1 + O=C(O)CCO", "type": "hydrolysis of the C(=O)-O bond", "delta_h_kj_per_mol": 15.5}
{"reaction": "C=CC(OC(=O)CCO)c1ccccc1 + chlorine, ClCl -> C=CC(Cl)(OC(=O)CCO)c1ccccc1 + hydrogen chloride, Cl", "type": "chlorination of a saturated carbon", "delta_h_kj_per_mol": -103.2}
{"reaction": "CC(C)(C)NC(N)=O + chlorine, ClCl -> CC(C)(CCl)NC(N)=O + hydrogen chloride, Cl", "type": "chlorination of a saturated carbon", "delta_h_kj_per_mol": -123.4}
{"reaction": "CC(C)(C)NC(N)=O + water, O -> CC(C)(C)N + NC(=O)O", "type": "hydrolysis of the C(=O)-N bond", "delta_h_kj_per_mol": 8.8}
{"reaction": "CC(C)(C)NC(N)=O + methane, C -> ethane, CC + CC(C)NC(N)=O", "type": "exchange of groups with methane", "delta_h_kj_per_mol": 19.3}
{"reaction": "CC(C)(C)NC(N)=O + water, O -> CC(C)(C)NC(=O)O + ammonia, N", "type": "hydrolysis of the C(=O)-N bond", "delta_h_kj_per_mol": -7.3}
{"reaction": "C[Si](C)(C)c1cc(F)c(CC(=O)c2onc3ncccc23)cn1 + chlorine, ClCl -> C[Si](C)(C)c1cc(F)c(CC(=O)c2onc3nc(Cl)ccc23)cn1 + hydrogen chloride, Cl", "type": "chlorination of the aromatic ring", "delta_h_kj_per_mol": -128.7}
{"reaction": "C[Si](C)(C)c1cc(F)c(CC(=O)c2onc3ncccc23)cn1 + methane, C -> CCc1cnc([Si](C)(C)C)cc1F + O=Cc1onc2ncccc12", "type": "exchange of groups with methane", "delta_h_kj_per_mol": 40.6}
{"reaction": "C[Si](C)(C)c1cc(F)c(CC(=O)c2onc3ncccc23)cn1 + hydroxylamine, NO -> C[Si](C)(C)c1cc(F)c(CC(=NO)c2onc3ncccc23)cn1 + water, O", "type": "oxime formation", "delta_h_kj_per_mol": -48.4}
{"reaction": "C[Si](C)(C)c1cc(F)c(CC(=O)c2onc3ncccc23)cn1 + nitric acid, O[N+](=O)[O-] -> C[Si](C)(C)c1cc(F)c(CC(=O)c2onc3ncc([N+](=O)[O-])cc23)cn1 + water, O", "type": "nitration of the aromatic ring with nitric acid", "delta_h_kj_per_mol": -108.7}
{"reaction": "C[Si](C)(C)c1cc(F)c(CC(=O)c2onc3ncccc23)cn1 + methylamine, CN -> CN=C(Cc1cnc([Si](C)(C)C)cc1F)c1onc2ncccc12 + water, O", "type": "imine formation with methylamine", "delta_h_kj_per_mol": -11.7}
{"reaction": "C[Si](C)(C)c1cc(F)c(CC(=O)c2onc3ncccc23)cn1 + chlorine, ClCl -> C[Si](C)(CCl)c1cc(F)c(CC(=O)c2onc3ncccc23)cn1 + hydrogen chloride, Cl", "type": "chlorination of a saturated carbon", "delta_h_kj_per_mol": -105.5}
{"reaction": "C[Si](C)(C)c1cc(F)c(CC(=O)c2onc3ncccc23)cn1 + hydrogen cyanide, C#N -> C[Si](C)(C)c1cc(F)c(CC(O)(C#N)c2onc3ncccc23)cn1", "type": "addition of hydrogen cyanide to the carbonyl group", "delta_h_kj_per_mol": -25.5}
{"reaction": "C[Si](C)(C)c1cc(F)c(CC(=O)c2onc3ncccc23)cn1 + nitric acid, O[N+](=O)[O-] -> C[Si](C)(C)c1ncc(CC(=O)c2onc3ncccc23)c(F)c1[N+](=O)[O-] + water, O", "type": "nitration of the aromatic ring with nitric acid", "delta_h_kj_per_mol": -91.8}